**Conformers, calculated (gas phase, atoms numbered as in the SMILES, hydrogens last, from a machine-learned potential, ±0.004 eV)**

**COc1cncc(CO)c1N(C)[C@H]1CCCCS[C@H]2CNC[C@H]12**

| conformer | shape | relative energy (eV) |
| --- | --- | --- |
| 1 | C1-O2-C3-C4 2°; C6-C7-C8-O9 -131°; C7-C8-O9-H31 -56°; C7-C10-N11-C12 -118°; C10-N11-C13-C14 -166° | 0.000 |
| 2 | C1-O2-C3-C4 4°; C6-C7-C8-O9 -90°; C7-C8-O9-H31 58°; C7-C10-N11-C12 139°; C10-N11-C13-C14 139° | 0.081 |
| 3 | C1-O2-C3-C4 0°; C6-C7-C8-O9 -125°; C7-C8-O9-H31 -54°; C7-C10-N11-C12 -133°; C10-N11-C13-C14 -131° | 0.137 |
| 4 | C1-O2-C3-C4 7°; C6-C7-C8-O9 89°; C7-C8-O9-H31 -56°; C7-C10-N11-C12 73°; C10-N11-C13-C14 -94° | 0.214 |
| 5 | C1-O2-C3-C4 3°; C6-C7-C8-O9 -144°; C7-C8-O9-H31 -43°; C7-C10-N11-C12 -112°; C10-N11-C13-C14 -52° | 0.265 |

**COc1cncc(CO)c1N(C)[C@H]1CCCCS[C@H]2CNC[C@@H]12**

| conformer | shape | relative energy (eV) |
| --- | --- | --- |
| 1 | C1-O2-C3-C4 -1°; C6-C7-C8-O9 7°; C7-C8-O9-H31 180°; C7-C10-N11-C12 -98°; C10-N11-C13-C14 -165° | 0.000 |
| 2 | C1-O2-C3-C4 0°; C6-C7-C8-O9 14°; C7-C8-O9-H31 71°; C7-C10-N11-C12 -100°; C10-N11-C13-C14 -163° | 0.006 |
| 3 | C1-O2-C3-C4 3°; C6-C7-C8-O9 -35°; C7-C8-O9-H31 -61°; C7-C10-N11-C12 -127°; C10-N11-C13-C14 -64° | 0.018 |
| 4 | C1-O2-C3-C4 6°; C6-C7-C8-O9 -131°; C7-C8-O9-H31 -54°; C7-C10-N11-C12 91°; C10-N11-C13-C14 -93° | 0.022 |